Calculated tautomeric equilibria (gas phase, 298.15 K, ±0.5 kcal/mol)

| tautomer A | tautomer B | ΔH (A to B) (kcal/mol) | ΔG (A to B) (kcal/mol) |
| --- | --- | --- | --- |
| CCC=C(S)OCP(C)C | CCCC(=S)OCP(C)C | -14.7 | -13.8 |